Conformers (computed, isolated molecules, atoms numbered as in the SMILES, hydrogens last, machine-learned potential, ±0.4 kJ/mol)

CC#CN1CN[C@@H]2[C@H]1NCC[C@]2(OC[C@@H](O)OC1CCC1)C(=O)O

conformer  shape                                                                                                                                                                                                                                                          ΔE (kJ/mol)
1          C11-C12-O13-C14 -55°; C12-O13-C14-C15 125°; O13-C14-C15-O16 -57°; C14-C15-O16-H41 54°; C14-C15-O17-C18 172°; hydrogen bond O16-H···N9 1.93 Å; hydrogen bond O24-H···N6 1.79 Å                                                                                  0.0
2          C11-C12-O13-C14 -65°; C12-O13-C14-C15 -179°; O13-C14-C15-O16 -50°; C14-C15-O16-H41 47°; C14-C15-O17-C18 178°; N6 on C7 equatorial; N4 on C8 axial; O13 on C12 equatorial; C22 on C12 axial; hydrogen bond N6-H···O23 2.24 Å; hydrogen bond O16-H···O13 2.16 Å  2.8
3          C11-C12-O13-C14 -60°; C12-O13-C14-C15 123°; O13-C14-C15-O16 -46°; C14-C15-O16-H41 44°; C14-C15-O17-C18 -57°; hydrogen bond O16-H···N9 2.00 Å                                                                                                                   7.5
4          C11-C12-O13-C14 157°; C12-O13-C14-C15 76°; O13-C14-C15-O16 61°; C14-C15-O16-H41 -155°; C14-C15-O17-C18 166°; hydrogen bond N6-H···O23 2.16 Å; hydrogen bond N9-H···O23 2.24 Å; hydrogen bond O24-H···O13 1.98 Å; hydrogen bond O24-H···O16 2.27 Å              8.1
5          C11-C12-O13-C14 -90°; C12-O13-C14-C15 69°; O13-C14-C15-O16 157°; C14-C15-O16-H41 -178°; C14-C15-O17-C18 167°; N6 on C7 equatorial; N4 on C8 axial; O13 on C12 equatorial; C22 on C12 axial; hydrogen bond N6-H···O23 2.25 Å                                    19.7

CC(=O)CC(=O)/C=C/C(F)(F)F

conformer  shape                                                                     ΔE (kJ/mol)
1          C1-C2-C4-C5 80°; C2-C4-C5-O6 -95°; C4-C5-C7-C8 -10°; C7-C8-C9-F10 -3°     0.0
2          C1-C2-C4-C5 -90°; C2-C4-C5-O6 105°; C4-C5-C7-C8 -175°; C7-C8-C9-F10 0°    3.0
3          C1-C2-C4-C5 -169°; C2-C4-C5-O6 114°; C4-C5-C7-C8 -174°; C7-C8-C9-F10 0°   4.9
4          C1-C2-C4-C5 -177°; C2-C4-C5-O6 116°; C4-C5-C7-C8 -173°; C7-C8-C9-F10 -1°  5.1
5          C1-C2-C4-C5 -77°; C2-C4-C5-O6 7°; C4-C5-C7-C8 0°; C7-C8-C9-F10 -120°      7.0